## Reaction enthalpies from bond strengths, calculated (isolated molecules, 298.15 K, bond dissociation enthalpies in kcal/mol, ±0.5 kcal/mol)

COC(=O)C1C=C1C=O + hydrogen sulfide, S -> O=CC1=CC1S + methyl formate, COC=O: ΔH 11.7 kcal/mol
  broken: C-C in COC(=O)C1C=C1C=O 84.9, S-H in hydrogen sulfide, S 90.9
  formed: C-S in O=CC1=CC1S 64.7, C-H in methyl formate, COC=O 99.4